Conformers of O=C(c1cccc(Cl)c1)c1cc2ccccc2cn1 (computed, gas phase, atoms numbered as in the SMILES, hydrogens last, machine-learned potential, ±0.1 kcal/mol)

conformer  shape                                 energy above the lowest (kcal/mol)
1          O1-C2-C3-C4 -23°; O1-C2-C10-C11 -22°  0.00
2          O1-C2-C3-C4 154°; O1-C2-C10-C11 -22°  0.14